**Calculated proton affinities (gas phase, 298.15 K, ±0.03 eV)**

CC(C)(C)OCC(=O)Nc1ncon1

{"ion_formed": "CC(C)(C)OCC(=[OH+])Nc1ncon1", "atom": "O", "proton_affinity_ev": 9.389}
{"ion_formed": "CC(C)(C)OCC(=O)Nc1nco[nH+]1", "atom": "N", "proton_affinity_ev": 9.323}
{"ion_formed": "CC(C)(C)OCC(=O)Nc1noc[nH+]1", "atom": "N", "proton_affinity_ev": 9.274}
{"ion_formed": "CC(C)(C)[OH+]CC(=O)Nc1ncon1", "atom": "O", "proton_affinity_ev": 9.112}

NC(=O)CNS(=O)(=O)c1cccc(C2CC2)c1

{"ion_formed": "NC(=[OH+])CNS(=O)(=O)c1cccc(C2CC2)c1", "atom": "O", "proton_affinity_ev": 9.432}